# Conformers of CC(=O)[C@H]1C[C@@H](C)[C@H]1C(C)(C)C, computed (gas phase, atoms numbered as in the SMILES, hydrogens last, from a machine-learned potential, ±0.4 kJ/mol)

conformer: shape | energy above the lowest (kJ/mol)
- 1: C1-C2-C4-C5 158°; C6-C8-C9-C10 -54° | 0.0
- 2: C1-C2-C4-C5 161°; C6-C8-C9-C10 -72° | 1.0
- 3: C1-C2-C4-C5 -6°; C6-C8-C9-C10 61° | 9.4
- 4: C1-C2-C4-C5 10°; C6-C8-C9-C10 -62° | 10.0